## Electron affinities of radicals, computed (isolated molecules, 298.15 K, ±2 kJ/mol)

radical: anion, electron affinity (kJ/mol)
- C#CCC([CH]C=O)C1CO1: C#CCC([CH-]C=O)C1CO1, 214
- [CH2]C(=O)Oc1cc(C2CC2)ccn1: [CH2-]C(=O)Oc1cc(C2CC2)ccn1, 220
- CSCC=NC[O]: CSCC=NC[O-], 234
- [C]#CCC(CC=O)C1CO1: [C-]#CCC(CC=O)C1CO1, 313
- [C]#Cc1cccnc1CC: [C-]#Cc1cccnc1CC, 328
- C=CCCC([O])=C[N+](=O)[O-]: C=CCCC([O-])=C[N+](=O)[O-], 338